Relaxed molecules, calculated positions (Å). Atoms in the order of the SMILES, hydrogens last

C#CCC(=O)/C=C\[C@@H](O)CF

Bonds of each atom but hydrogen, with their lengths:
C1: C2 1.21, H12 1.06
C2: C1 1.21, C3 1.46
C3: C2 1.46, C4 1.52, H13 1.08, H14 1.09
C4: C3 1.52, O5 1.22, C6 1.47
O5: C4 1.22
C6: C4 1.47, C7 1.34, H15 1.08
C7: C6 1.34, C8 1.51, H16 1.09
C8: C7 1.51, O9 1.41, C10 1.51, H17 1.10
O9: C8 1.41, H18 0.97
C10: C8 1.51, F11 1.39, H19 1.09, H20 1.09
F11: C10 1.39

atom x y z
C1 0.67 3.51 1.82
C2 1.17 2.41 1.85
C3 1.75 1.07 1.87
C4 1.10 0.12 0.87
O5 1.81 -0.61 0.20
C6 -0.37 0.13 0.79
C7 -1.08 -0.45 -0.19
C8 -0.51 -1.20 -1.37
O9 0.11 -2.41 -1.00
C10 -1.61 -1.60 -2.33
F11 -2.28 -0.46 -2.75
H12 0.25 4.48 1.79
H13 2.81 1.10 1.66
H14 1.61 0.63 2.86
H15 -0.89 0.67 1.57
H16 -2.16 -0.35 -0.15
H17 0.20 -0.55 -1.90
H18 0.92 -2.15 -0.54
H19 -1.19 -2.10 -3.20
H20 -2.32 -2.26 -1.84

C=COS(=O)(=O)O

Bonds of each atom but hydrogen, with their lengths:
C1: C2 1.32, H8 1.07, H9 1.08
C2: C1 1.32, O3 1.40, H10 1.08
O3: C2 1.40, S4 1.58
S4: O3 1.58, O5 1.41, O6 1.41, O7 1.57
O5: S4 1.41
O6: S4 1.41
O7: S4 1.57, H11 0.96

atom x y z
C1 -0.66 -2.04 -0.35
C2 0.17 -1.06 -0.05
O3 -0.30 0.04 0.68
S4 0.49 1.40 0.57
O5 -0.10 2.23 1.55
O6 1.87 1.14 0.50
O7 0.07 1.90 -0.86
H8 -0.28 -2.90 -0.87
H9 -1.70 -2.00 -0.08
H10 1.23 -1.02 -0.27
H11 -0.79 2.32 -0.80

COOCc1ccc(C(F)(F)F)cc1

Bonds of each atom but hydrogen, with their lengths:
C1: O2 1.42, H15 1.09, H16 1.09, H17 1.08
O2: C1 1.42, O3 1.45
O3: O2 1.45, C4 1.41
C4: O3 1.41, C5 1.50, H18 1.09, H19 1.10
C5: C4 1.50, C6 1.40, C14 1.39
C6: C5 1.40, C7 1.38, H20 1.08
C7: C6 1.38, C8 1.40, H21 1.08
C8: C7 1.40, C9 1.50, C13 1.39
C9: C8 1.50, F10 1.34, F11 1.33, F12 1.34
F10: C9 1.34
F11: C9 1.33
F12: C9 1.34
C13: C8 1.39, C14 1.39, H22 1.08
C14: C5 1.39, C13 1.39, H23 1.08

atom x y z
C1 1.15 -0.25 -2.86
O2 0.83 1.12 -2.69
O3 -0.62 1.18 -2.67
C4 -0.96 1.79 -1.44
C5 -0.64 0.92 -0.26
C6 -1.42 -0.21 0.00
C7 -1.11 -1.05 1.05
C8 0.00 -0.77 1.85
C9 0.31 -1.66 3.02
F10 0.01 -2.94 2.76
F11 1.60 -1.61 3.36
F12 -0.40 -1.32 4.11
C13 0.78 0.35 1.61
C14 0.46 1.19 0.55
H15 2.24 -0.27 -2.92
H16 0.82 -0.84 -2.00
H17 0.72 -0.63 -3.78
H18 -0.46 2.76 -1.36
H19 -2.04 1.96 -1.53
H20 -2.27 -0.43 -0.63
H21 -1.71 -1.93 1.25
H22 1.64 0.56 2.23
H23 1.07 2.06 0.34

CC(=O)O[C@@H](C[S@@](C)=O)C1CCC1

Bonds of each atom but hydrogen, with their lengths:
C1: C2 1.50, H14 1.08, H15 1.09, H16 1.09
C2: C1 1.50, O3 1.20, O4 1.35
O3: C2 1.20
O4: C2 1.35, C5 1.44
C5: O4 1.44, C6 1.52, C10 1.51, H17 1.09
C6: C5 1.52, S7 1.82, H18 1.09, H19 1.09
S7: C6 1.82, C8 1.80, O9 1.48
C8: S7 1.80, H20 1.09, H21 1.08, H22 1.09
O9: S7 1.48
C10: C5 1.51, C11 1.55, C13 1.55, H23 1.09
C11: C10 1.55, C12 1.54, H24 1.09, H25 1.09
C12: C11 1.54, C13 1.55, H26 1.09, H27 1.08
C13: C10 1.55, C12 1.55, H28 1.09, H29 1.08

atom x y z
C1 2.88 2.05 0.10
C2 2.02 0.84 -0.09
O3 2.42 -0.27 -0.33
O4 0.72 1.16 0.06
C5 -0.21 0.07 0.16
C6 -0.68 -0.04 1.60
S7 0.55 -0.43 2.88
C8 1.13 -1.99 2.20
O9 1.67 0.53 2.77
C10 -1.36 0.36 -0.77
C11 -1.08 0.35 -2.29
C12 -2.44 -0.35 -2.49
C13 -2.40 -0.76 -1.00
H14 2.45 2.91 -0.39
H15 2.92 2.24 1.17
H16 3.88 1.85 -0.28
H17 0.29 -0.84 -0.16
H18 -1.45 -0.81 1.69
H19 -1.11 0.91 1.92
H20 1.83 -2.39 2.93
H21 1.64 -1.81 1.26
H22 0.29 -2.67 2.09
H23 -1.85 1.29 -0.48
H24 -0.91 1.31 -2.78
H25 -0.25 -0.31 -2.52
H26 -2.50 -1.14 -3.24
H27 -3.23 0.37 -2.67
H28 -1.93 -1.74 -0.88
H29 -3.32 -0.73 -0.43

C=C[C@@H](N/C=C/OC(F)(F)F)OC(F)(F)F

Bonds of each atom but hydrogen, with their lengths:
C1: C2 1.33, H17 1.08, H18 1.08
C2: C1 1.33, C3 1.50, H19 1.09
C3: C2 1.50, N4 1.41, O12 1.48, H20 1.08
N4: C3 1.41, C5 1.39, H21 1.02
C5: N4 1.39, C6 1.33, H22 1.08
C6: C5 1.33, O7 1.40, H23 1.08
O7: C6 1.40, C8 1.35
C8: O7 1.35, F9 1.33, F10 1.34, F11 1.31
F9: C8 1.33
F10: C8 1.34
F11: C8 1.31
O12: C3 1.48, C13 1.33
C13: O12 1.33, F14 1.35, F15 1.35, F16 1.32
F14: C13 1.35
F15: C13 1.35
F16: C13 1.32

atom x y z
C1 -0.57 0.46 -3.37
C2 0.55 0.05 -2.78
C3 0.77 0.04 -1.30
N4 -0.44 0.09 -0.57
C5 -0.37 0.31 0.80
C6 -1.21 -0.22 1.69
O7 -1.03 0.10 3.04
C8 -2.12 0.62 3.64
F9 -2.51 1.77 3.09
F10 -3.17 -0.21 3.58
F11 -1.82 0.84 4.90
O12 1.51 -1.20 -0.99
C13 2.76 -1.03 -0.58
F14 2.84 -0.32 0.56
F15 3.52 -0.38 -1.48
F16 3.30 -2.21 -0.36
H17 -1.42 0.81 -2.80
H18 -0.66 0.45 -4.45
H19 1.40 -0.28 -3.37
H20 1.39 0.87 -0.99
H21 -1.10 -0.63 -0.86
H22 0.40 0.99 1.13
H23 -1.99 -0.93 1.47

C=C(C)c1ccnc(NC(C)=O)n1

Bonds of each atom but hydrogen, with their lengths:
C1: C2 1.34, H14 1.08, H15 1.08
C2: C1 1.34, C3 1.50, C4 1.48
C3: C2 1.50, H16 1.09, H17 1.09, H18 1.09
C4: C2 1.48, C5 1.39, N13 1.34
C5: C4 1.39, C6 1.39, H19 1.08
C6: C5 1.39, N7 1.32, H20 1.09
N7: C6 1.32, C8 1.35
C8: N7 1.35, N9 1.38, N13 1.32
N9: C8 1.38, C10 1.39, H21 1.01
C10: N9 1.39, C11 1.50, O12 1.21
C11: C10 1.50, H22 1.08, H23 1.09, H24 1.09
O12: C10 1.21
N13: C4 1.34, C8 1.32

atom x y z
C1 0.38 -2.39 -0.44
C2 1.26 -1.42 -0.72
C3 2.59 -1.72 -1.35
C4 0.93 -0.01 -0.42
C5 1.83 1.02 -0.69
C6 1.42 2.31 -0.36
N7 0.25 2.58 0.19
C8 -0.54 1.51 0.41
N9 -1.75 1.85 0.98
C10 -2.84 1.10 1.39
C11 -2.83 -0.39 1.22
O12 -3.78 1.69 1.88
N13 -0.26 0.25 0.14
H14 0.60 -3.42 -0.66
H15 -0.58 -2.16 0.01
H16 3.41 -1.39 -0.71
H17 2.70 -1.21 -2.31
H18 2.69 -2.79 -1.52
H19 2.79 0.84 -1.14
H20 2.07 3.16 -0.55
H21 -1.86 2.84 1.15
H22 -3.77 -0.77 1.60
H23 -1.99 -0.83 1.75
H24 -2.71 -0.65 0.17

O/N=C(/Br)COC(F)(F)F

Bonds of each atom but hydrogen, with their lengths:
O1: N2 1.40, H11 0.96
N2: O1 1.40, C3 1.27
C3: N2 1.27, Br4 1.88, C5 1.50
Br4: C3 1.88
C5: C3 1.50, O6 1.43, H12 1.08, H13 1.09
O6: C5 1.43, C7 1.34
C7: O6 1.34, F8 1.32, F9 1.34, F10 1.34
F8: C7 1.32
F9: C7 1.34
F10: C7 1.34

atom x y z
O1 1.75 0.85 -1.39
N2 0.73 0.12 -2.01
C3 0.12 -0.62 -1.18
Br4 -1.27 -1.67 -1.88
C5 0.42 -0.79 0.28
O6 -0.76 -0.74 1.09
C7 -1.15 0.49 1.44
F8 -2.28 0.39 2.12
F9 -0.25 1.11 2.21
F10 -1.36 1.29 0.39
H11 2.07 1.39 -2.11
H12 1.14 -0.04 0.59
H13 0.84 -1.78 0.45

C=CCCC(=N)OCO

Bonds of each atom but hydrogen, with their lengths:
C1: C2 1.34, H10 1.08, H11 1.08
C2: C1 1.34, C3 1.49, H12 1.08
C3: C2 1.49, C4 1.54, H13 1.09, H14 1.10
C4: C3 1.54, C5 1.50, H15 1.08, H16 1.09
C5: C4 1.50, N6 1.28, O7 1.34
N6: C5 1.28, H17 1.01
O7: C5 1.34, C8 1.43
C8: O7 1.43, O9 1.37, H18 1.09, H19 1.09
O9: C8 1.37, H20 0.97

atom x y z
C1 0.26 1.69 -1.74
C2 -0.47 1.96 -0.65
C3 -0.01 1.71 0.75
C4 -0.73 0.51 1.39
C5 -0.42 -0.76 0.66
N6 -1.23 -1.51 0.01
O7 0.89 -1.05 0.72
C8 1.27 -2.26 0.05
O9 1.12 -2.19 -1.31
H10 1.26 1.29 -1.65
H11 -0.12 1.87 -2.73
H12 -1.47 2.35 -0.77
H13 -0.19 2.59 1.37
H14 1.07 1.51 0.76
H15 -0.41 0.40 2.42
H16 -1.81 0.67 1.38
H17 -2.17 -1.15 0.07
H18 0.68 -3.07 0.49
H19 2.33 -2.38 0.27
H20 0.16 -2.18 -1.46